Enthalpies of isomers (calculated, isolated molecules, 298.15 K, ±1.3 kJ/mol):

C6H8F3N5O4S2

isomer	ΔH relative to the lowest isomer listed (kJ/mol)
CN[C@@]1(OC(F)(F)F)OC[C@H]1S(=O)(=O)Nc1nnns1	0.0
CN[C@@]1(OC(F)(F)F)OC[C@@H]1S(=O)(=O)Nc1nnns1	10.0

C12H19F3O4S2Si

isomer	ΔH relative to the lowest isomer listed (kJ/mol)
C[Si](C)(C)OC(=O)[C@@H]1CSC[C@]2(OC(F)(F)F)CSCO[C@H]12	0.0
C[Si](C)(C)OC(=O)[C@@H]1CSC[C@@]2(OC(F)(F)F)CSCO[C@@H]12	26.0
C[Si](C)(C)OC(=O)[C@@H]1CSC[C@]2(OC(F)(F)F)CSCO[C@@H]12	28.4
C[Si](C)(C)OC(=O)[C@@H]1CSC[C@@]2(OC(F)(F)F)CSCO[C@H]12	30.6

C10H13NO2

isomer	ΔH relative to the lowest isomer listed (kJ/mol)
C#CC[C@@H](C=C)C[C@@H](C=C)[N+](=O)[O-]	0.0
C#CC[C@@H](C=C)C[C@H](C=C)[N+](=O)[O-]	6.0

C12H20BN5O4

isomer	ΔH relative to the lowest isomer listed (kJ/mol)
OB(O)C1(Oc2ncnn2/C=N/[C@@H]2CCCOCNC2)CC1	0.0
OB(O)C1(Oc2ncnn2/C=N\[C@@H]2CCCOCNC2)CC1	29.8

C17H18ClFN4O

isomer	ΔH relative to the lowest isomer listed (kJ/mol)
Cc1cccc(/C=C(NN)\C(=N/OCN)c2cc(F)cc(Cl)c2)c1	0.0
Cc1cccc(/C=C(NN)\C(=N\OCN)c2cc(F)cc(Cl)c2)c1	2.0
Cc1cccc(/C=C(NN)/C(=N/OCN)c2cc(F)cc(Cl)c2)c1	2.7
Cc1cccc(/C=C(NN)/C(=N\OCN)c2cc(F)cc(Cl)c2)c1	9.3

C15H22BN3O4

isomer	ΔH relative to the lowest isomer listed (kJ/mol)
CC(=O)[C@@H]1C[C@@H](NCc2ccncn2)[C@@H]2C[C@@H](B(O)O)CO[C@H]21	0.0
CC(=O)[C@@H]1C[C@@H](NCc2ccncn2)[C@@H]2C[C@@H](B(O)O)CO[C@@H]21	0.1
CC(=O)[C@@H]1C[C@@H](NCc2ccncn2)[C@H]2C[C@H](B(O)O)CO[C@@H]21	16.9
CC(=O)[C@@H]1C[C@H](NCc2ccncn2)[C@@H]2C[C@H](B(O)O)CO[C@@H]21	52.4

C8H14N2O2

isomer	ΔH relative to the lowest isomer listed (kJ/mol)
O=[N+]([O-])[C@@H]1C[C@H]2CCCC[C@H]2N1	0.0
O=[N+]([O-])[C@@H]1C[C@@H]2CCCC[C@H]2N1	3.2
O=[N+]([O-])[C@@H]1C[C@@H]2CCCC[C@@H]2N1	6.9
O=[N+]([O-])[C@@H]1C[C@H]2CCCC[C@@H]2N1	10.2

C3H10N2OSi

isomer	ΔH relative to the lowest isomer listed (kJ/mol)
NC/C(C[SiH3])=N/O	0.0
NC/C(C[SiH3])=N\O	8.7